Computed enthalpies of isomers (gas phase, 298.15 K, machine-learned potential, ±1.3 kJ/mol):

**C15H18F3NO2**

isomer: ΔH relative to the lowest isomer listed (kJ/mol)
- C#C[C@@]12NCC[C@@H]1[C@@H](C)[C@]1(C(=O)OC)C[C@H](C(F)(F)F)[C@H]21: 0
- C#C[C@@]12NCC[C@H]1[C@@H](C)[C@]1(C(=O)OC)C[C@@H](C(F)(F)F)[C@H]21: 17
- C#C[C@@]12NCC[C@@H]1[C@H](C)[C@]1(C(=O)OC)C[C@@H](C(F)(F)F)[C@@H]21: 107
- C#C[C@@]12NCC[C@H]1[C@@H](C)[C@@]1(C(=O)OC)C[C@@H](C(F)(F)F)[C@H]21: 183

**C12H15N3O4S2**

- NS(=O)(=O)[C@@H](C(=O)c1ccncn1)C(=O)[C@@H]1CCCCS1: 0
- NS(=O)(=O)[C@@H](C(=O)c1ccncn1)C(=O)[C@H]1CCCCS1: 6

**C7H12O**

- COC[C@@H]1C=CCC1: 0
- C=C(CCO)C1CC1: 46
- C=C(COC)C1CC1: 93